Geometry and vibrations, calculated (isolated molecules, Å, at the energy minimum)

**CC/C=C/C=C/C=C\c1cccs1, C12H14S**

27
CC/C=C/C=C/C=C\c1cccs1 C12H14S
C 4.03 1.45 -2.91
C 3.62 0.15 -2.22
C 2.15 -0.08 -2.28
C 1.34 -0.19 -1.21
C -0.09 -0.39 -1.31
C -0.90 -0.51 -0.24
C -2.32 -0.75 -0.35
C -3.22 -0.79 0.65
C -2.97 -0.52 2.06
C -2.09 0.35 2.66
C -2.17 0.33 4.08
C -3.11 -0.55 4.54
S -3.90 -1.35 3.25
H 5.11 1.59 -2.89
H 3.57 2.31 -2.42
H 3.71 1.45 -3.95
H 4.14 -0.68 -2.70
H 3.94 0.17 -1.17
H 1.71 -0.15 -3.27
H 1.77 -0.12 -0.22
H -0.51 -0.45 -2.30
H -0.47 -0.45 0.76
H -2.69 -0.94 -1.36
H -4.24 -1.07 0.40
H -1.45 1.01 2.11
H -1.57 0.95 4.73
H -3.38 -0.76 5.56

Harmonic vibrations (cm^-1): 29, 30, 66, 74, 102, 137, 181, 205, 220, 250, 281, 302, 388, 435, 473, 495, 533, 559, 588, 642, 706, 755, 767, 786, 803, 832, 853, 871, 894, 918, 919, 956, 983, 1023, 1034, 1061, 1090, 1094, 1102, 1134, 1146, 1187, 1227, 1258, 1280, 1291, 1322, 1329, 1334, 1371, 1392, 1413, 1442, 1478, 1490, 1506, 1513, 1563, 1624, 1665, 1695, 3027, 3038, 3075, 3115, 3121, 3126, 3136, 3143, 3150, 3169, 3173, 3215, 3229, 3255
Zero-point energy: 140.2 kcal/mol
Entropy at 298.15 K (vibrations below 60 cm^-1 counted as 60): 491.2 J/(mol K)
Rotational constants (GHz): 1.927, 0.203, 0.188

**CC/C=C/C=C/C=C\c1ccncc1, C13H15N**

29
CC/C=C/C=C/C=C\c1ccncc1 C13H15N
C 3.66 -3.23 -2.64
C 3.66 -2.32 -1.41
C 2.37 -2.40 -0.66
C 1.54 -1.36 -0.47
C 0.29 -1.46 0.25
C -0.55 -0.42 0.45
C -1.81 -0.56 1.14
C -2.68 0.42 1.45
C -2.50 1.86 1.23
C -1.29 2.52 1.43
C -1.21 3.89 1.21
N -2.24 4.64 0.81
C -3.41 4.01 0.64
C -3.59 2.65 0.85
H 4.61 -3.19 -3.16
H 3.48 -4.27 -2.35
H 2.87 -2.94 -3.33
H 4.48 -2.62 -0.75
H 3.85 -1.29 -1.71
H 2.10 -3.37 -0.26
H 1.81 -0.39 -0.87
H 0.03 -2.44 0.65
H -0.28 0.55 0.04
H -2.09 -1.58 1.40
H -3.63 0.13 1.89
H -0.42 1.98 1.78
H -0.28 4.41 1.36
H -4.24 4.62 0.33
H -4.56 2.20 0.69

Harmonic vibrations (cm^-1): 27, 40, 50, 75, 107, 131, 186, 207, 226, 235, 289, 309, 375, 392, 449, 466, 486, 544, 560, 674, 704, 749, 769, 786, 816, 832, 865, 888, 899, 919, 958, 984, 989, 1004, 1008, 1027, 1034, 1090, 1094, 1096, 1109, 1137, 1187, 1218, 1229, 1243, 1254, 1279, 1294, 1322, 1330, 1335, 1360, 1371, 1413, 1438, 1452, 1490, 1506, 1513, 1529, 1590, 1628, 1647, 1673, 1697, 3029, 3039, 3076, 3115, 3123, 3128, 3136, 3144, 3147, 3167, 3170, 3172, 3173, 3193, 3206
Zero-point energy: 153.8 kcal/mol
Entropy at 298.15 K (vibrations below 60 cm^-1 counted as 60): 494.1 J/(mol K)
Rotational constants (GHz): 1.652, 0.211, 0.195

**CN(C)/C=C/C=C/C=C/C(=O)O, C9H13NO2**

25
CN(C)/C=C/C=C/C=C/C(=O)O C9H13NO2
C 1.28 0.22 3.60
N 1.47 -0.99 2.82
C 1.46 -2.22 3.57
C 0.95 -1.02 1.55
C 0.40 0.01 0.87
C -0.02 -0.15 -0.49
C -0.57 0.83 -1.25
C -0.98 0.60 -2.61
C -1.53 1.53 -3.42
C -1.91 1.18 -4.79
O -1.80 0.09 -5.31
O -2.43 2.24 -5.45
H 1.84 0.12 4.53
H 0.23 0.39 3.84
H 1.66 1.07 3.05
H 1.70 -3.05 2.91
H 2.22 -2.18 4.35
H 0.49 -2.42 4.04
H 1.04 -1.99 1.07
H 0.27 0.98 1.33
H 0.12 -1.13 -0.94
H -0.72 1.82 -0.84
H -0.84 -0.40 -3.02
H -1.70 2.54 -3.09
H -2.65 1.91 -6.33

Harmonic vibrations (cm^-1): 38, 50, 56, 99, 131, 161, 184, 212, 216, 239, 253, 275, 340, 390, 408, 436, 513, 522, 598, 623, 663, 741, 823, 854, 881, 889, 938, 960, 984, 1034, 1088, 1119, 1128, 1130, 1169, 1182, 1201, 1228, 1265, 1301, 1317, 1328, 1336, 1375, 1398, 1424, 1451, 1475, 1493, 1498, 1517, 1531, 1641, 1656, 1695, 1786, 2989, 2994, 3090, 3092, 3133, 3135, 3138, 3150, 3160, 3161, 3185, 3199, 3781
Zero-point energy: 130.7 kcal/mol
Entropy at 298.15 K (vibrations below 60 cm^-1 counted as 60): 482.1 J/(mol K)
Rotational constants (GHz): 4.402, 0.212, 0.203